Conformers, calculated (gas phase, atoms numbered as in the SMILES, hydrogens last, machine-learned potential, ±0.004 eV):

C#C[C@@H](C(N)=O)n1nc(C#N)c([C@@H](COC(F)(F)F)NC)n1:

{"conformer": "1", "shape": "C2-C3-C4-N5 92°; C3-C4-N5-H25 -176°; C2-C3-N7-N8 135°; C9-C12-C13-C14 84°; C12-C13-C14-O15 60°; hydrogen bond N5-H···N22 2.18 Å", "delta_e_ev": 0.000}
{"conformer": "2", "shape": "C2-C3-C4-N5 -20°; C3-C4-N5-H25 15°; C2-C3-N7-N8 120°; C9-C12-C13-C14 -91°; C12-C13-C14-O15 63°", "delta_e_ev": 0.019}
{"conformer": "3", "shape": "C2-C3-C4-N5 82°; C3-C4-N5-H25 -175°; C2-C3-N7-N8 -56°; C9-C12-C13-C14 99°; C12-C13-C14-O15 -56°; hydrogen bond N5-H···N8 2.21 Å", "delta_e_ev": 0.056}
{"conformer": "4", "shape": "C2-C3-C4-N5 -25°; C3-C4-N5-H25 16°; C2-C3-N7-N8 118°; C9-C12-C13-C14 95°; C12-C13-C14-O15 -57°", "delta_e_ev": 0.072}
{"conformer": "5", "shape": "C2-C3-C4-N5 86°; C3-C4-N5-H25 -176°; C2-C3-N7-N8 127°; C9-C12-C13-C14 156°; C12-C13-C14-O15 -67°; hydrogen bond N5-H···N22 2.20 Å", "delta_e_ev": 0.100}

C#CC(C)(C#C)[C@@H]1CC[C@@H]2CCN[C@@](NO)(S(=O)(=O)CC)[C@@H]2S1:

{"conformer": "1", "shape": "C2-C3-C7-C8 -177°; N13-C14-N15-O16 -179°; C14-N15-O16-H41 102°; N13-C14-S17-O18 53°; C14-S17-C20-C21 -89°; C3 on C7 equatorial; C11 on C10 axial; C14 on C22 equatorial; C9 on C10 equatorial; N15 on C14 equatorial; S17 on C14 axial; S23 on C22 axial; hydrogen bond N15-H···O19 2.25 Å", "delta_e_ev": 0.000}
{"conformer": "2", "shape": "C2-C3-C7-C8 -61°; N13-C14-N15-O16 178°; C14-N15-O16-H41 99°; N13-C14-S17-O18 175°; C14-S17-C20-C21 -91°; C3 on C7 equatorial; C11 on C10 axial; C14 on C22 equatorial; C9 on C10 equatorial; N15 on C14 equatorial; S17 on C14 axial; S23 on C22 axial", "delta_e_ev": 0.016}
{"conformer": "3", "shape": "C2-C3-C7-C8 60°; N13-C14-N15-O16 62°; C14-N15-O16-H41 -116°; N13-C14-S17-O18 70°; C14-S17-C20-C21 75°; C3 on C7 equatorial; C11 on C10 axial; C14 on C22 equatorial; C9 on C10 equatorial; N15 on C14 equatorial; S17 on C14 axial; S23 on C22 axial", "delta_e_ev": 0.089}
{"conformer": "4", "shape": "C2-C3-C7-C8 -60°; N13-C14-N15-O16 31°; C14-N15-O16-H41 -32°; N13-C14-S17-O18 21°; C14-S17-C20-C21 -80°; hydrogen bond N13-H···O18 2.04 Å; hydrogen bond O16-H···N13 1.94 Å", "delta_e_ev": 0.117}
{"conformer": "5", "shape": "C2-C3-C7-C8 -179°; N13-C14-N15-O16 -49°; C14-N15-O16-H41 -75°; N13-C14-S17-O18 -171°; C14-S17-C20-C21 -95°; C3 on C7 equatorial; C11 on C10 axial; C14 on C22 equatorial; C9 on C10 equatorial; N15 on C14 equatorial; S17 on C14 axial; S23 on C22 axial; hydrogen bond N13-H···O16 2.17 Å", "delta_e_ev": 0.146}

C#CC(C)(C#C)[C@@H]1CC[C@@H]2CCN[C@@](NO)(S(=O)(=O)CC)[C@H]2S1:

{"conformer": "1", "shape": "C2-C3-C7-C8 78°; N13-C14-N15-O16 -67°; C14-N15-O16-H41 -106°; N13-C14-S17-O18 -57°; C14-S17-C20-C21 65°; C3 on C7 axial; C11 on C10 equatorial; C14 on C22 equatorial; C9 on C10 equatorial; N15 on C14 equatorial; S17 on C14 axial; S23 on C22 equatorial", "delta_e_ev": 0.000}
{"conformer": "2", "shape": "C2-C3-C7-C8 -66°; N13-C14-N15-O16 37°; C14-N15-O16-H41 79°; N13-C14-S17-O18 -49°; C14-S17-C20-C21 165°; hydrogen bond O16-H···O18 2.19 Å", "delta_e_ev": 0.139}
{"conformer": "3", "shape": "C2-C3-C7-C8 -169°; N13-C14-N15-O16 -63°; C14-N15-O16-H41 131°; N13-C14-S17-O18 72°; C14-S17-C20-C21 89°; C3 on C7 axial; C11 on C10 equatorial; C14 on C22 equatorial; C9 on C10 equatorial; N15 on C14 equatorial; S17 on C14 axial; S23 on C22 equatorial; hydrogen bond N13-H···O16 2.22 Å", "delta_e_ev": 0.160}
{"conformer": "4", "shape": "C2-C3-C7-C8 65°; N13-C14-N15-O16 -171°; C14-N15-O16-H41 -55°; N13-C14-S17-O18 -48°; C14-S17-C20-C21 -177°; hydrogen bond O16-H···O19 2.05 Å", "delta_e_ev": 0.201}
{"conformer": "5", "shape": "C2-C3-C7-C8 -56°; N13-C14-N15-O16 -66°; C14-N15-O16-H41 132°; N13-C14-S17-O18 72°; C14-S17-C20-C21 -72°", "delta_e_ev": 0.216}

C#CC(C)(C#C)[C@@H]1CC[C@H]2CCN[C@@](NO)(S(=O)(=O)CC)[C@H]2S1:

{"conformer": "1", "shape": "C2-C3-C7-C8 -173°; N13-C14-N15-O16 43°; C14-N15-O16-H41 57°; N13-C14-S17-O18 -53°; C14-S17-C20-C21 -59°; hydrogen bond O16-H···O18 1.94 Å", "delta_e_ev": 0.000}
{"conformer": "2", "shape": "C2-C3-C7-C8 69°; N13-C14-N15-O16 45°; C14-N15-O16-H41 -125°; N13-C14-S17-O18 -44°; C14-S17-C20-C21 -166°; hydrogen bond N15-H···O19 2.24 Å", "delta_e_ev": 0.145}
{"conformer": "3", "shape": "C2-C3-C7-C8 60°; N13-C14-N15-O16 34°; C14-N15-O16-H41 84°; N13-C14-S17-O18 -47°; C14-S17-C20-C21 -170°; C3 on C7 equatorial; C11 on C10 equatorial; C14 on C22 axial; C9 on C10 axial; N15 on C14 equatorial; S17 on C14 axial; S23 on C22 equatorial; hydrogen bond O16-H···O18 2.22 Å", "delta_e_ev": 0.146}
{"conformer": "4", "shape": "C2-C3-C7-C8 -62°; N13-C14-N15-O16 160°; C14-N15-O16-H41 111°; N13-C14-S17-O18 -51°; C14-S17-C20-C21 -166°; hydrogen bond N13-H···O18 2.22 Å", "delta_e_ev": 0.188}
{"conformer": "5", "shape": "C2-C3-C7-C8 59°; N13-C14-N15-O16 161°; C14-N15-O16-H41 113°; N13-C14-S17-O18 -50°; C14-S17-C20-C21 -166°; hydrogen bond N13-H···O18 2.21 Å", "delta_e_ev": 0.196}